Conformers of C#CN1CS[C@H]2NC[C@@]2(OCC)C[C@H]1/C=N/O, calculated (isolated molecules, atoms numbered as in the SMILES, hydrogens last, ±0.1 kcal/mol):

| conformer | shape | ΔE (kcal/mol) |
| --- | --- | --- |
| 1 | C8-C9-O10-C11 71°; C9-O10-C11-C12 -168°; C13-C14-C15-N16 -14°; C15-N16-O17-H34 -178° | 0.00 |
| 2 | C8-C9-O10-C11 85°; C9-O10-C11-C12 -62°; C13-C14-C15-N16 -13°; C15-N16-O17-H34 -178° | 0.93 |
| 3 | C8-C9-O10-C11 -173°; C9-O10-C11-C12 173°; C13-C14-C15-N16 -17°; C15-N16-O17-H34 -178° | 1.16 |
| 4 | C8-C9-O10-C11 74°; C9-O10-C11-C12 -168°; C13-C14-C15-N16 -113°; C15-N16-O17-H34 177° | 1.47 |